Computed proton affinities (gas phase, 298.15 K, machine-learned potential, ±2 kJ/mol)

**CSSCCC(C)=O**

ion formed: atom | proton affinity (kJ/mol)
- CSSCCC(C)=[OH+]: O | 848.9
- C[SH+]SCCC(C)=O: S | 841.0
- CS[SH+]CCC(C)=O: S | 833.1

**N#CC1CCCC(CN)C1**

- N#CC1CCCC(C[NH3+])C1: N | 909.7
- [NH+]#CC1CCCC(CN)C1: N | 825.9

**CCC(=O)Nc1cccc(C(N)=O)c1**

- CCC(=O)Nc1cccc(C(N)=[OH+])c1: O | 911.0
- CCC(=[OH+])Nc1cccc(C(N)=O)c1: O | 885.9